Computed heats of reaction (isolated molecules, 298.15 K, ±0.5 to 1.3 kcal/mol)

reaction: type, heat of reaction (kcal/mol), Gibbs energy of reaction (kcal/mol)
Cc1ccc(CO)[nH]1 + nitric acid (O[N+](=O)[O-]) = Cc1cc([N+](=O)[O-])c(CO)[nH]1 + water (O): nitration of the aromatic ring with nitric acid, -33.2, -31.5
Cc1ccc(CO)[nH]1 + chlorine (ClCl) = Cc1ccc(C(O)Cl)[nH]1 + hydrogen chloride (Cl): chlorination of a saturated carbon, -33.1, -32.2
Cc1ccc(CO)[nH]1 = Cc1ccc(C=O)[nH]1 + hydrogen ([H][H]): loss of hydrogen from the alcohol, 10.1, 1.9
Cc1ccc(CO)[nH]1 + chlorine (ClCl) = Cc1cc(Cl)c(CO)[nH]1 + hydrogen chloride (Cl): chlorination of the aromatic ring, -28.0, -27.6
Cc1ccc(CO)[nH]1 + chlorine (ClCl) = OCc1ccc(CCl)[nH]1 + hydrogen chloride (Cl): chlorination of a saturated carbon, -27.6, -27.0
Cc1ccc(CO)[nH]1 + methane (C) = methanol (CO) + Cc1ccc(C)[nH]1: exchange of groups with methane, 6.0, 4.4
Cc1ccc(CO)[nH]1 + chlorine (ClCl) = Cc1[nH]c(CO)cc1Cl + hydrogen chloride (Cl): chlorination of the aromatic ring, -28.2, -27.9
Cc1ccc(CO)[nH]1 + nitric acid (O[N+](=O)[O-]) = Cc1[nH]c(CO)cc1[N+](=O)[O-] + water (O): nitration of the aromatic ring with nitric acid, -32.3, -30.7
O=C(NC1CSCN1)NC1OCCS1 + water (O) = NC1CSCN1 + O=C(O)NC1OCCS1: hydrolysis of the C(=O)-N bond, 3.2, 1.1
O=C(NC1CSCN1)NC1OCCS1 + chlorine (ClCl) = O=C(NC1CSC(Cl)N1)NC1OCCS1 + hydrogen chloride (Cl): chlorination of a saturated carbon, -32.3, -31.9
O=C(NC1CSCN1)NC1OCCS1 + hydrogen peroxide (OO) = O=C(NC1CSCN1)NC1OCCS1=O + water (O): oxidation of the sulfur atom with hydrogen peroxide, -51.8, -50.1
O=C(NC1CSCN1)NC1OCCS1 + water (O) = NC1OCCS1 + O=C(O)NC1CSCN1: hydrolysis of the C(=O)-N bond, 2.7, 1.0
O=C(NC1CSCN1)NC1OCCS1 + hydrogen peroxide (OO) = O=C(NC1CS(=O)CN1)NC1OCCS1 + water (O): oxidation of the sulfur atom with hydrogen peroxide, -52.4, -50.9
O=C(NC1CSCN1)NC1OCCS1 + chlorine (ClCl) = O=C(NC1OCCS1)NC1NCSC1Cl + hydrogen chloride (Cl): chlorination of a saturated carbon, -29.2, -28.0
C[Si](C)(C)C1C=C1 + bromine (BrBr) = C[Si](C)(C)C1C(Br)C1Br: addition of bromine to the C=C bond, -53.6, -41.5
C[Si](C)(C)C1C=C1 + water (O) = C[Si](C)(C)C1CC1O: addition of water to the C=C bond, -37.4, -25.2
C[Si](C)(C)C1C=C1 + chlorine (ClCl) = C[Si](C)(C)C1(Cl)C=C1 + hydrogen chloride (Cl): chlorination of a saturated carbon, -37.0, -36.3
C[Si](C)(C)C1C=C1 + hydrogen bromide (Br) = C[Si](C)(C)C1CC1Br: addition of hydrogen bromide to the C=C bond, -43.6, -32.3
C[Si](C)(C)C1C=C1 + hydrogen ([H][H]) = trimethylsilylcyclopropane (C[Si](C)(C)C1CC1): hydrogenation of the C=C bond, -57.1, -47.8
C[Si](C)(C)C1C=C1 + hydrogen chloride (Cl) = C[Si](C)(C)C1CC1Cl: addition of hydrogen chloride to the C=C bond, -41.8, -30.5
C[Si](C)(C)C1C=C1 + chlorine (ClCl) = C[Si](C)(CCl)C1C=C1 + hydrogen chloride (Cl): chlorination of a saturated carbon, -26.0, -25.3
CN(C)CC=CCCc1ccccc1 + hydrogen ([H][H]) = CN(C)CCCCCc1ccccc1: hydrogenation of the C=C bond, -26.4, -17.8
CN(C)CC=CCCc1ccccc1 + chlorine (ClCl) = CN(C)CC=CCCc1ccc(Cl)cc1 + hydrogen chloride (Cl): chlorination of the aromatic ring, -28.5, -28.1
CN(C)CC=CCCc1ccccc1 + hydrogen chloride (Cl) = CN(C)CC(Cl)CCCc1ccccc1: addition of hydrogen chloride to the C=C bond, -13.7, -3.0
CN(C)CC=CCCc1ccccc1 + bromine (BrBr) = CN(C)CC(Br)C(Br)CCc1ccccc1: addition of bromine to the C=C bond, -29.1, -17.0
CN(C)CC=CCCc1ccccc1 + nitric acid (O[N+](=O)[O-]) = CN(C)CC=CCCc1ccc([N+](=O)[O-])cc1 + water (O): nitration of the aromatic ring with nitric acid, -29.9, -28.8
CN(C)CC=CCCc1ccccc1 + chlorine (ClCl) = CN(C)C(Cl)C=CCCc1ccccc1 + hydrogen chloride (Cl): chlorination of a saturated carbon, -34.0, -33.1
CN(C)CC=CCCc1ccccc1 + water (O) = CN(C)CC(O)CCCc1ccccc1: addition of water to the C=C bond, -9.4, 1.7
CN(C)CC=CCCc1ccccc1 + water (O) = CN(C)CCC(O)CCc1ccccc1: addition of water to the C=C bond, -12.7, -1.0
CN1CCC(C(N)=O)CC1=O + chlorine (ClCl) = CN1C(=O)CC(C(N)=O)CC1Cl + hydrogen chloride (Cl): chlorination of a saturated carbon, -33.4, -33.2
CN1CCC(C(N)=O)CC1=O + chlorine (ClCl) = NC(=O)C1CCN(CCl)C(=O)C1 + hydrogen chloride (Cl): chlorination of a saturated carbon, -30.2, -29.0
CN1CCC(C(N)=O)CC1=O + methane (C) = CC1CCN(C)C(=O)C1 + formamide (NC=O): exchange of groups with methane, 7.8, 5.2
CN1CCC(C(N)=O)CC1=O + water (O) = CN1CCC(C(=O)O)CC1=O + ammonia (N): hydrolysis of the C(=O)-N bond, 1.6, 1.3
OCCc1ccc(OC(NCc2ccccc2)c2cn[nH]c2)nn1 + nitric acid (O[N+](=O)[O-]) = O=[N+]([O-])c1cc(OC(NCc2ccccc2)c2cn[nH]c2)nnc1CCO + water (O): nitration of the aromatic ring with nitric acid, -21.1, -19.7
OCCc1ccc(OC(NCc2ccccc2)c2cn[nH]c2)nn1 + methane (C) = CCc1ccc(OC(NCc2ccccc2)c2cn[nH]c2)nn1 + methanol (CO): exchange of groups with methane, 5.9, 3.4
OCCc1ccc(OC(NCc2ccccc2)c2cn[nH]c2)nn1 + chlorine (ClCl) = OCCc1nnc(OC(NCc2ccccc2)c2cn[nH]c2)cc1Cl + hydrogen chloride (Cl): chlorination of the aromatic ring, -25.6, -24.7
OCCc1ccc(OC(NCc2ccccc2)c2cn[nH]c2)nn1 + chlorine (ClCl) = OCCc1ccc(OC(Cl)(NCc2ccccc2)c2cn[nH]c2)nn1 + hydrogen chloride (Cl): chlorination of a saturated carbon, -27.2, -26.6
OCCc1ccc(OC(NCc2ccccc2)c2cn[nH]c2)nn1 + chlorine (ClCl) = OCC(Cl)c1ccc(OC(NCc2ccccc2)c2cn[nH]c2)nn1 + hydrogen chloride (Cl): chlorination of a saturated carbon, -26.0, -25.0
OCCc1ccc(OC(NCc2ccccc2)c2cn[nH]c2)nn1 = C=Cc1ccc(OC(NCc2ccccc2)c2cn[nH]c2)nn1 + water (O): loss of water, 9.5, -2.6
OCCc1ccc(OC(NCc2ccccc2)c2cn[nH]c2)nn1 + nitric acid (O[N+](=O)[O-]) = O=[N+]([O-])c1n[nH]cc1C(NCc1ccccc1)Oc1ccc(CCO)nn1 + water (O): nitration of the aromatic ring with nitric acid, -26.0, -23.9
OCCc1ccc(OC(NCc2ccccc2)c2cn[nH]c2)nn1 + methane (C) = CNC(Oc1ccc(CCO)nn1)c1cn[nH]c1 + toluene (Cc1ccccc1): exchange of groups with methane, 6.7, 2.5
CC(=O)Nc1cc[nH]c(=O)c1 + nitric acid (O[N+](=O)[O-]) = CC(=O)Nc1cc[nH]c(=O)c1[N+](=O)[O-] + water (O): nitration of the aromatic ring with nitric acid, -26.4, -24.5
CC(=O)Nc1cc[nH]c(=O)c1 + nitric acid (O[N+](=O)[O-]) = CC(=O)Nc1cc(=O)[nH]cc1[N+](=O)[O-] + water (O): nitration of the aromatic ring with nitric acid, -29.4, -27.5
CC(=O)Nc1cc[nH]c(=O)c1 + chlorine (ClCl) = CC(=O)Nc1cc[nH]c(=O)c1Cl + hydrogen chloride (Cl): chlorination of the aromatic ring, -29.8, -29.0
CC(=O)Nc1cc[nH]c(=O)c1 + chlorine (ClCl) = O=C(CCl)Nc1cc[nH]c(=O)c1 + hydrogen chloride (Cl): chlorination of a saturated carbon, -27.2, -26.0
CC(=O)Nc1cc[nH]c(=O)c1 + water (O) = acetic acid (CC(=O)O) + Nc1cc[nH]c(=O)c1: hydrolysis of the C(=O)-N bond, -1.4, -2.5
CC(=O)Nc1cc[nH]c(=O)c1 + chlorine (ClCl) = CC(=O)Nc1cc(=O)[nH]cc1Cl + hydrogen chloride (Cl): chlorination of the aromatic ring, -27.2, -26.6
CC(=O)Nc1cc[nH]c(=O)c1 + methane (C) = ethane (CC) + O=CNc1cc[nH]c(=O)c1: exchange of groups with methane, 8.1, 8.1
C=CCc1ccc(CC=C)s1 + nitric acid (O[N+](=O)[O-]) = C=CCc1cc([N+](=O)[O-])c(CC=C)s1 + water (O): nitration of the aromatic ring with nitric acid, -29.7, -27.8
C=CCc1ccc(CC=C)s1 + methane (C) = propene (C=CC) + C=CCc1ccc(C)s1: exchange of groups with methane, 2.1, -0.3
C=CCc1ccc(CC=C)s1 + methane (C) = ethylene (C=C) + C=CCc1ccc(CC)s1: exchange of groups with methane, 4.7, 3.6
C=CCc1ccc(CC=C)s1 + hydrogen bromide (Br) = C=CCc1ccc(CCCBr)s1: addition of hydrogen bromide to the C=C bond, -18.6, -7.1
C=CCc1ccc(CC=C)s1 + hydrogen ([H][H]) = C=CCc1ccc(CCC)s1: hydrogenation of the C=C bond, -30.8, -22.0
C=CCc1ccc(CC=C)s1 + 1,3-butadiene (C=CC=C) = C=CCc1ccc(CC2CC=CCC2)s1: Diels-Alder reaction with 1,3-butadiene, -41.0, -25.8
C=CCc1ccc(CC=C)s1 + bromine (BrBr) = C=CCc1ccc(CC(Br)CBr)s1: addition of bromine to the C=C bond, -30.6, -18.2
C=CCc1ccc(CC=C)s1 + hydrogen chloride (Cl) = C=CCc1ccc(CCCCl)s1: addition of hydrogen chloride to the C=C bond, -16.5, -5.3